# Tautomeric equilibria, computed (gas phase, 298.15 K, from a machine-learned potential, ±1.5 kJ/mol)

tautomer A	tautomer B	ΔH (A to B) (kJ/mol)	ΔG (A to B) (kJ/mol)	B at equilibrium (%)
C=C(O)CC#[N+][O-]	CC(=O)CC#[N+][O-]	-44	-46	>99
CC(O)=CC#[N+][O-]	CC(=O)CC#[N+][O-]	-10	-13	>99
C=C(O)CC1CC1OC	COC1CC1CC(C)=O	-40	-46	>99
COC1CC1C=C(C)O	COC1CC1CC(C)=O	-36	-41	>99
C=C(O)CC(C)CS	CC(=O)CC(C)CS	-48	-52	>99
CC(O)=CC(C)CS	CC(=O)CC(C)CS	-47	-49	>99